## Computed electron affinities of radicals (isolated molecules, 298.15 K, ±2 kJ/mol)

| radical | anion | electron affinity (kJ/mol) |
| --- | --- | --- |
| [CH2]C(=O)Nc1ccc(C(N)=O)nn1 | [CH2-]C(=O)Nc1ccc(C(N)=O)nn1 | 239 |
| CC(=O)[N]c1ccc(C(N)=O)nn1 | CC(=O)[N-]c1ccc(C(N)=O)nn1 | 332 |
| CC(=O)Nc1ccc(C([NH])=O)nn1 | CC(=O)Nc1ccc(C([NH-])=O)nn1 | 306 |
| [CH2]C(=O)Nc1ccc(C)nn1 | [CH2-]C(=O)Nc1ccc(C)nn1 | 210 |
| CC(=O)[N]c1ccc(C)nn1 | CC(=O)[N-]c1ccc(C)nn1 | 303 |
| [CH2]C(=O)Nc1ccc(C2CC2)nn1 | [CH2-]C(=O)Nc1ccc(C2CC2)nn1 | 209 |
| CC(=O)[N]c1ccc(C2CC2)nn1 | CC(=O)[N-]c1ccc(C2CC2)nn1 | 299 |
| [CH2]C(=O)Nc1ccc(C=O)nn1 | [CH2-]C(=O)Nc1ccc(C=O)nn1 | 251 |
| CC(=O)[N]c1ccc(C=O)nn1 | CC(=O)[N-]c1ccc(C=O)nn1 | 355 |
| [CH2]C(=O)Nc1ccc(Cl)nn1 | [CH2-]C(=O)Nc1ccc(Cl)nn1 | 234 |
| CC(=O)[N]c1ccc(Cl)nn1 | CC(=O)[N-]c1ccc(Cl)nn1 | 334 |
| [CH2]C(=O)Nc1ccc(NC(C)=O)nn1 | [CH2-]C(=O)Nc1ccc(NC(C)=O)nn1 | 216 |
| CC(=O)[N]c1ccc(NC(C)=O)nn1 | CC(=O)[N-]c1ccc(NC(C)=O)nn1 | 296 |
| [CH2]C(=O)Nc1ccc(O)nn1 | [CH2-]C(=O)Nc1ccc(O)nn1 | 212 |
| CC(=O)[N]c1ccc(O)nn1 | CC(=O)[N-]c1ccc(O)nn1 | 301 |
| CC(=O)Nc1ccc([O])nn1 | CC(=O)Nc1ccc([O-])nn1 | 286 |
| [CH2]C(=O)Nc1ccc(S(C)(=O)=O)nn1 | [CH2-]C(=O)Nc1ccc(S(C)(=O)=O)nn1 | 257 |
| CC(=O)[N]c1ccc(S(C)(=O)=O)nn1 | CC(=O)[N-]c1ccc(S(C)(=O)=O)nn1 | 365 |
| [CH2]S(=O)(=O)c1ccc(NC(C)=O)nn1 | [CH2-]S(=O)(=O)c1ccc(NC(C)=O)nn1 | 249 |